## Vibrations, calculated (isolated molecules, harmonic)

### COC(=O)[C@H]1C(=O)NC(=O)[C@H]1[N+](=O)[O-], C6H6N2O6

Vibrational wavenumbers, cm⁻¹: 22, 58, 81, 104, 138, 149, 154, 178, 204, 260, 287, 346, 364, 472, 543, 560, 574, 640, 661, 678, 704, 765, 786, 855, 868, 920, 958, 995, 1040, 1095, 1187, 1195, 1215, 1231, 1241, 1295, 1320, 1349, 1360, 1382, 1400, 1479, 1498, 1506, 1630, 1809, 1833, 1873, 3072, 3120, 3141, 3161, 3193, 3622
Zero-point energy: 86.6 kcal/mol
Entropy at 298.15 K (vibrations below 60 cm^-1 counted as 60): 471.1 J/(mol K)
Rotational constants (GHz): 0.915, 0.757, 0.483

### COC(=O)[C@H]1C(=O)NC(=O)[C@@H]1[N+](=O)[O-], C6H6N2O6

Vibrational wavenumbers, cm⁻¹: 26, 36, 47, 90, 131, 133, 147, 156, 208, 268, 286, 365, 382, 447, 522, 567, 609, 637, 656, 700, 712, 725, 800, 810, 918, 939, 983, 991, 1034, 1135, 1185, 1187, 1200, 1223, 1241, 1285, 1315, 1348, 1381, 1393, 1397, 1482, 1499, 1506, 1628, 1797, 1824, 1866, 3074, 3106, 3135, 3161, 3195, 3619
Zero-point energy: 86.5 kcal/mol
Entropy at 298.15 K (vibrations below 60 cm^-1 counted as 60): 478.0 J/(mol K)
Rotational constants (GHz): 1.037, 0.547, 0.425

### COC(=O)[C@H]1C(=O)NC(=O)[C@@H]1c1ccc(C)cc1, C13H13NO4

Vibrational wavenumbers, cm⁻¹: 12, 24, 29, 37, 57, 92, 112, 131, 147, 160, 188, 220, 261, 283, 339, 353, 366, 411, 430, 476, 509, 559, 605, 625, 643, 649, 655, 702, 722, 732, 800, 802, 829, 852, 875, 915, 953, 965, 984, 986, 1011, 1032, 1042, 1065, 1116, 1133, 1181, 1185, 1198, 1207, 1218, 1226, 1239, 1246, 1276, 1309, 1337, 1349, 1367, 1378, 1390, 1418, 1448, 1480, 1496, 1498, 1502, 1506, 1558, 1625, 1667, 1792, 1808, 1848, 3040, 3055, 3071, 3086, 3108, 3130, 3156, 3164, 3170, 3182, 3186, 3189, 3622
Zero-point energy: 152.7 kcal/mol
Entropy at 298.15 K (vibrations below 60 cm^-1 counted as 60): 556.4 J/(mol K)
Rotational constants (GHz): 0.617, 0.285, 0.221